Computed reaction energies (gas phase, 298.15 K, ±2 kJ/mol)

reaction,heat of reaction (kJ/mol),Gibbs energy of reaction (kJ/mol)
CC(N)(O)C#N + C (methane) → CC#N (acetonitrile) + CC(N)O,-2,-7
CC(N)(O)C#N + ClCl (chlorine) → N#CC(N)(O)CCl + Cl (hydrogen chloride),-112,-109